## Effects of one substituent, calculated (isolated molecules, 298.15 K, ±2 kJ/mol)

### Addition of hydrogen cyanide to the carbonyl group with C#N

substituent: molecule; product; reaction enthalpy (kJ/mol)
- H: CC([SiH3])CC=O; CC([SiH3])CC(O)C#N; -53
- benzyl: O=CCC([SiH3])CCc1ccccc1; N#CC(O)CC([SiH3])CCc1ccccc1; -52
- 4-pyridyl: O=CCC([SiH3])Cc1ccncc1; N#CC(O)CC([SiH3])Cc1ccncc1; -51
- cyclopropyl: O=CCC([SiH3])CC1CC1; N#CC(O)CC([SiH3])CC1CC1; -52
- 4-nitrophenyl: O=CCC([SiH3])Cc1ccc([N+](=O)[O-])cc1; N#CC(O)CC([SiH3])Cc1ccc([N+](=O)[O-])cc1; -50
- methyl: CCC([SiH3])CC=O; CCC([SiH3])CC(O)C#N; -52
- cyano: N#CCC([SiH3])CC=O; N#CCC([SiH3])CC(O)C#N; -49

### Bond dissociation enthalpy

substituent: molecule; product; bond dissociation enthalpy (kJ/mol)
- ethyl: CCC(N)C(=O)OCCO; CC[CH]N + O=[C]OCCO; 365
- ethynyl: C#CC(N)C(=O)OCCO; C#C[CH]N + O=[C]OCCO; 304
- bromo: NC(Br)C(=O)OCCO; N[CH]Br + O=[C]OCCO; 377
- benzyl: NC(Cc1ccccc1)C(=O)OCCO; N[CH]Cc1ccccc1 + O=[C]OCCO; 366
- mercapto: NC(S)C(=O)OCCO; N[CH]S + O=[C]OCCO; 347
- cyano: N#CC(N)C(=O)OCCO; N#C[CH]N + O=[C]OCCO; 306
- methyl: CC(N)C(=O)OCCO; C[CH]N + O=[C]OCCO; 362
- vinyl: C=CC(N)C(=O)OCCO; C=C[CH]N + O=[C]OCCO; 297
- nitro: NC(C(=O)OCCO)[N+](=O)[O-]; N[CH][N+](=O)[O-] + O=[C]OCCO; 313
- methoxy: COC(N)C(=O)OCCO; CO[CH]N + O=[C]OCCO; 363
- carbamoyl: NC(=O)C(N)C(=O)OCCO; N[CH]C(N)=O + O=[C]OCCO; 332
- hydroxymethyl: NC(CO)C(=O)OCCO; N[CH]CO + O=[C]OCCO; 365

### Hydrogenation of the C#C bond to C=C with [H][H]

substituent: molecule; product; reaction enthalpy (kJ/mol)
- carbamoyl: NC(=O)C#CCC(N)=O; NC(=O)C=CCC(N)=O; -189
- allyl: C=CCC#CCC(N)=O; C=CCC=CCC(N)=O; -161
- 2-hydroxyethyl: NC(=O)CC#CCCO; NC(=O)CC=CCCO; -163
- 4-methylphenyl: Cc1ccc(C#CCC(N)=O)cc1; Cc1ccc(C=CCC(N)=O)cc1; -162
- fluoromethyl: NC(=O)CC#CCF; NC(=O)CC=CCF; -173
- carboxymethyl: NC(=O)CC#CCC(=O)O; NC(=O)CC=CCC(=O)O; -166
- acetamido: CC(=O)NC#CCC(N)=O; CC(=O)NC=CCC(N)=O; -204
- methylsulfinyl: CS(=O)C#CCC(N)=O; CS(=O)C=CCC(N)=O; -196
- 2-oxopropyl: CC(=O)CC#CCC(N)=O; CC(=O)CC=CCC(N)=O; -164
- oxiranyl: NC(=O)CC#CC1CO1; NC(=O)CC=CC1CO1; -173
- ethyl: CCC#CCC(N)=O; CCC=CCC(N)=O; -160
- cyanomethyl: N#CCC#CCC(N)=O; N#CCC=CCC(N)=O; -176